# Enthalpies of homolysis (calculated, isolated molecules, 298.15 K, some bonds left out, from a machine-learned potential, ±2 kJ/mol)

## NC(=O)C1COC(C(=O)OO)C1

bond: radicals formed | enthalpy of homolysis (kJ/mol)
O-O: NC(=O)C1COC(C([O])=O)C1 + hydroxyl radical ([OH]) | 194
C-O: NC(=O)C1COC([C]=O)C1 + [O]O | 342
C-H: NC(=O)C1CO[C](C(=O)OO)C1 + hydrogen atom ([H]) | 357
C-C: N[C]=O + O=C(OO)C1C[CH]CO1 | 359
C-H: NC(=O)[C]1COC(C(=O)OO)C1 + hydrogen atom ([H]) | 390
C-H: NC(=O)C1[CH]OC(C(=O)OO)C1 + hydrogen atom ([H]) | 400
O-H: NC(=O)C1COC(C(=O)O[O])C1 + hydrogen atom ([H]) | 409
C-H: NC(=O)C1[CH]C(C(=O)OO)OC1 + hydrogen atom ([H]) | 411
C-N: amino radical ([NH2]) + O=[C]C1COC(C(=O)OO)C1 | 419
N-H: [NH]C(=O)C1COC(C(=O)OO)C1 + hydrogen atom ([H]) | 476

## NC(=O)C1COC(C(N)=O)C1

C-C: NC(=O)C1C[CH]OC1 + N[C]=O | 355
C-C: N[C]=O + NC(=O)C1C[CH]CO1 | 361
C-H: NC(=O)[C]1CC(C(N)=O)CO1 + hydrogen atom ([H]) | 366
C-H: NC(=O)[C]1COC(C(N)=O)C1 + hydrogen atom ([H]) | 387
C-H: NC(=O)C1[CH]OC(C(N)=O)C1 + hydrogen atom ([H]) | 398
C-H: NC(=O)C1[CH]C(C(N)=O)OC1 + hydrogen atom ([H]) | 415
C-N: amino radical ([NH2]) + NC(=O)C1CC([C]=O)CO1 | 421
C-N: NC(=O)C1COC([C]=O)C1 + amino radical ([NH2]) | 429
N-H: [NH]C(=O)C1COC(C(N)=O)C1 + hydrogen atom ([H]) | 477
N-H: [NH]C(=O)C1CC(C(N)=O)CO1 + hydrogen atom ([H]) | 482

## NC(=O)C1COC(Cl)C1

C-Cl: NC(=O)C1C[CH]OC1 + chlorine atom ([Cl]) | 349
C-C: N[C]=O + ClC1C[CH]CO1 | 357
C-H: NC(=O)[C]1COC(Cl)C1 + hydrogen atom ([H]) | 387
C-H: NC(=O)C1[CH]OC(Cl)C1 + hydrogen atom ([H]) | 399
C-H: NC(=O)C1CO[C](Cl)C1 + hydrogen atom ([H]) | 406
C-H: NC(=O)C1[CH]C(Cl)OC1 + hydrogen atom ([H]) | 410
C-N: amino radical ([NH2]) + O=[C]C1COC(Cl)C1 | 418
N-H: [NH]C(=O)C1COC(Cl)C1 + hydrogen atom ([H]) | 472

## NC(=O)C1COC(F)C1

C-C: N[C]=O + FC1C[CH]CO1 | 357
C-H: NC(=O)[C]1COC(F)C1 + hydrogen atom ([H]) | 387
C-H: NC(=O)C1[CH]OC(F)C1 + hydrogen atom ([H]) | 402
C-H: NC(=O)C1[CH]C(F)OC1 + hydrogen atom ([H]) | 417
C-N: amino radical ([NH2]) + O=[C]C1COC(F)C1 | 419
C-H: NC(=O)C1CO[C](F)C1 + hydrogen atom ([H]) | 424
N-H: [NH]C(=O)C1COC(F)C1 + hydrogen atom ([H]) | 470
C-F: NC(=O)C1C[CH]OC1 + fluorine atom ([F]) | 491